## Geometry (computed, isolated molecules, Å, at the energy minimum)

39
C13H20O6
H -2.2446 0.0483 3.8071
H -0.5592 -0.4259 3.5452
H 2.6070 0.5521 -3.6485
O 2.2910 -0.5005 1.2811
H 3.3744 0.6344 -0.0482
H -0.7208 2.4344 0.4024
O -0.4390 -2.5019 -1.0823
H 1.0399 0.5516 2.4387
H -0.1056 -1.2640 1.0874
C -1.2381 0.4264 3.6300
O 0.7488 0.0055 -2.8843
C 1.5462 0.8053 -3.7273
C -2.6190 -0.2445 1.2721
C 1.1921 0.3805 1.3780
H -2.0427 -0.2332 -2.1386
C -0.8553 -1.4019 -1.3318
O -1.8992 -1.1928 -2.1262
H -3.5064 0.3642 1.4173
H -1.9126 -2.2302 1.0104
H -3.7307 -2.0170 1.1957
O -1.0794 0.9793 -1.0402
O -1.1868 1.2533 2.4782
C -1.4289 1.6344 0.1709
H 1.8696 -1.8393 -1.0468
H 1.2172 0.6197 -4.7452
H 1.4172 1.8654 -3.4913
C -1.3461 0.5615 1.2496
C 1.0982 0.1175 -1.5161
H 1.3886 1.1560 -1.3090
C 2.2438 -0.8225 -1.1589
H -0.9296 1.0489 4.4647
C -0.0878 -0.2183 0.7862
H 1.4360 1.3504 0.9302
C 3.0175 -0.3975 0.0750
H -2.4253 2.0559 0.0592
C -2.7502 -1.5641 1.1604
H 2.9417 -0.8208 -1.9991
H 3.8857 -1.0402 0.2050
C -0.2077 -0.1306 -0.7510
SMILES: C=C[C@]1(OC)CO[C@@]2(C(=O)O)[C@H](OC)CCOC[C@H]21

33
C9H18BNO3S
H 0.9883 2.2758 -0.2767
H 0.8298 1.3345 1.1969
H 3.2503 1.5856 -0.4960
B -1.0781 1.2479 -1.7708
H 3.2309 0.5163 0.9016
H -1.4022 2.5402 -3.1674
H -1.0267 -0.8514 3.8375
H 1.4003 -1.1300 1.2021
C -1.3699 -0.1113 1.9050
O -1.2826 2.5232 -2.2151
H -3.0434 -2.3232 -0.0858
H 1.8965 -1.9139 -0.2986
C -0.8020 1.0898 -0.2105
H -1.8041 0.8159 2.2681
H 3.9293 -0.3065 -1.8130
C -3.4482 -1.3976 0.3277
H 4.9039 -0.2740 -0.5176
H -4.4490 -1.2385 -0.0610
O -1.0442 0.2460 -2.6881
H -1.3558 1.9014 0.2732
C 1.2549 -1.1415 0.1199
H -0.5207 -1.9632 2.4426
H -0.9021 -0.6091 -2.2599
C -1.3608 -0.1986 0.3980
O -2.6886 -0.2727 -0.0871
C 1.6008 0.2211 -0.4607
N 3.9473 -0.4224 -0.8078
H -3.4846 -1.4784 1.4143
S -0.4388 -1.6717 -0.2313
C 0.6874 1.3003 0.1111
H 1.4675 0.1774 -1.5476
C 3.0610 0.5540 -0.1770
C -0.9464 -1.0255 2.7740
SMILES: C=C[C@]1(OC)SC[C@H](CN)C[C@H]1B(O)O

33
C9H18BNO3S
C -3.3259 0.3208 0.1320
H -3.7672 -0.2297 0.9715
H -4.0051 0.2129 -0.7156
H -0.7751 0.8288 1.1238
C 0.3102 -0.9829 0.7012
C -1.0007 -0.2256 0.9364
H -2.7429 1.9004 1.2991
H 2.0682 1.0756 0.7558
H -4.0849 2.1936 0.4427
O 2.2139 -1.3102 -0.6567
C -1.9905 -0.3316 -0.2187
O 0.5730 -0.8711 3.2282
H -1.2210 1.3330 -1.3500
H 2.7904 -1.5589 1.1133
H 3.8936 -1.7519 -1.6717
B 1.1861 -1.0924 2.0292
H 3.5121 -0.0128 -1.6445
H 1.9183 2.9787 -0.7180
C 3.0972 -1.0165 -1.7330
H 1.0527 1.9505 -1.9976
C 1.0961 -0.4300 -0.4984
C 1.5899 0.9692 -0.2147
C 1.5151 2.0234 -1.0227
H 0.0621 -2.0162 0.4251
H 2.5891 -1.1127 -2.6922
C -1.4106 0.2699 -1.4888
N -3.1768 1.7526 0.3979
H -2.1861 -1.3931 -0.4029
H -1.4614 -0.6119 1.8468
H -2.1019 0.1574 -2.3251
O 2.5011 -1.4340 2.0276
H 1.1824 -1.0204 3.9551
S 0.0984 -0.5651 -2.0353
SMILES: C=C[C@]1(OC)SC[C@H](CN)C[C@@H]1B(O)O